Reaction enthalpies from bond strengths (calculated, isolated molecules, 298.15 K, bond dissociation enthalpies in kJ/mol, from a machine-learned potential, ±2 kJ/mol)

C#CCC(=O)c1ccccc1 + hydrogen chloride, Cl -> C#CCC(=O)c1ccc(Cl)cc1 + hydrogen, [H][H]; broken C-H in C#CCC(=O)c1ccccc1 472.0, Cl-H in hydrogen chloride, Cl 431.1; formed C-Cl in C#CCC(=O)c1ccc(Cl)cc1 405.7, H-H in hydrogen, [H][H] 435.4; ΔH 903.1 - 841.1 = 62.0 kJ/mol

C#Cc1cccc(C(=O)CBr)c1 + bromine, BrBr -> C#Cc1cccc(Br)c1 + O=C(Br)CBr; broken C-C in C#Cc1cccc(C(=O)CBr)c1 405.9, Br-Br in bromine, BrBr 192.5; formed C-Br in C#Cc1cccc(Br)c1 342.3, C-Br in O=C(Br)CBr 275.5; ΔH 598.4 - 617.8 = -19.4 kJ/mol

C#Cc1cccc(C(=O)CCO)c1 + hydrogen fluoride, F -> OCF + C#Cc1cccc(C(C)=O)c1; broken C-C in C#Cc1cccc(C(=O)CCO)c1 349.4, F-H in hydrogen fluoride, F 570.3; formed C-F in OCF 487.8, C-H in C#Cc1cccc(C(C)=O)c1 404.4; ΔH 919.7 - 892.2 = 27.5 kJ/mol